Computed geometry (isolated molecules, Å, at the energy minimum):

53
C15H29N4O4P
C -0.6976 -0.6796 -1.7052
H 1.9044 -2.7642 4.0154
O -1.8160 -1.1137 -1.6041
H 1.1738 -2.9057 -0.3572
C -5.7420 2.1263 -1.1658
P 2.0501 -0.3907 3.4344
C 1.1621 0.2928 2.0077
H 1.8482 1.9866 -2.9514
H 0.5983 -2.2862 2.9050
O -3.4375 2.5436 -1.4458
H 4.2113 -2.0650 2.6012
H 0.7510 0.9068 5.0141
O 0.4103 -1.3568 -1.4057
O 2.3474 -2.7133 1.9903
H 5.3976 -3.6956 1.1292
H -5.8935 3.1434 -0.8094
C 0.6865 1.0167 -0.0262
H 2.8022 0.7386 0.5555
C -0.3430 0.7170 -2.2192
H -0.2213 -3.3373 -1.4046
C -4.3535 1.6455 -0.8247
C 0.7989 -0.1488 4.7545
H -0.1883 -0.4758 4.4323
C 1.7549 0.7130 0.7949
H -1.3754 1.0027 0.3892
H 0.1484 0.5468 -3.1807
H -6.4824 1.4811 -0.6961
H -4.1836 1.6492 0.2546
C -1.3096 2.6772 -3.4780
H -4.1748 0.6331 -1.1948
H 3.8444 -4.3739 0.6257
C 1.6650 -2.1901 3.1106
C 0.1992 -2.6038 -0.7216
H 2.5468 2.2328 -1.3507
H 3.7971 -3.7270 3.0431
C 4.3441 -3.4701 0.9702
H -5.9005 2.1087 -2.2423
N 0.6291 1.4186 -1.3630
H 1.1061 -0.7057 5.6395
N -0.1690 0.3441 1.9464
C 3.7157 -2.9748 2.2495
H -0.4939 3.3035 -3.1115
N -2.1148 2.0519 -1.2144
H 4.2648 -2.7121 0.1927
N -0.4326 0.7977 0.7009
H -1.5944 2.8930 -0.9764
H -2.3558 0.8847 -2.8859
H -2.1972 3.2953 -3.5959
H 2.4702 0.5939 -2.0323
C 1.9511 1.5558 -1.9583
H -1.0308 2.2839 -4.4560
C -1.5920 1.5546 -2.4932
H -0.4799 -2.4486 0.1130
SMILES: CCOC[P@](C)c1cc(N(C)[C@@H](C(=O)OC)[C@H](C)NOCC)[nH]n1